# Conformers, computed (gas phase, atoms numbered as in the SMILES, hydrogens last, machine-learned potential, ±0.004 eV)

## N/C=C/C=C\C=C/Cl

| conformer | shape | energy above the lowest (eV) |
| --- | --- | --- |
| 1 | H9-N1-C2-C3 18°; C2-C3-C4-C5 180°; C4-C5-C6-C7 -178° | 0.000 |
| 2 | H9-N1-C2-C3 149°; C2-C3-C4-C5 -37°; C4-C5-C6-C7 171° | 0.133 |
| 3 | H9-N1-C2-C3 19°; C2-C3-C4-C5 179°; C4-C5-C6-C7 -54° | 0.163 |

16
N/C=C/C=C\C=C/Cl conformer 1, 0.000 eV
N 1.019 -0.889 3.184
C -0.002 -0.649 2.284
C 0.154 -0.289 0.996
C -0.978 -0.144 0.115
C -0.961 0.213 -1.190
C 0.231 0.503 -1.951
C 0.272 0.890 -3.233
Cl -1.136 1.120 -4.206
H 1.919 -0.515 2.936
H 0.792 -0.746 4.152
H -0.995 -0.834 2.674
H 1.153 -0.109 0.619
H -1.947 -0.339 0.562
H -1.904 0.289 -1.714
H 1.195 0.406 -1.469
H 1.190 1.092 -3.759

16
N/C=C/C=C\C=C/Cl conformer 2, 0.133 eV
N 2.039 0.026 -2.129
C 1.184 -0.323 -1.097
C 1.511 -0.365 0.207
C 0.569 -0.644 1.280
C -0.721 -0.254 1.370
C -1.383 0.659 0.464
C -2.695 0.921 0.435
Cl -3.848 0.126 1.446
H 1.859 -0.425 -3.009
H 3.017 0.033 -1.895
H 0.171 -0.541 -1.410
H 2.553 -0.235 0.484
H 0.958 -1.236 2.101
H -1.305 -0.611 2.208
H -0.771 1.219 -0.231
H -3.138 1.649 -0.225

16
N/C=C/C=C\C=C/Cl conformer 3, 0.163 eV
N 1.040 -2.674 -1.268
C 1.173 -1.741 -0.254
C 0.326 -0.723 -0.016
C 0.493 0.147 1.122
C -0.278 1.202 1.451
C -1.426 1.709 0.700
C -1.491 2.071 -0.584
Cl -0.160 2.043 -1.680
H 0.435 -2.403 -2.025
H 1.899 -3.083 -1.592
H 2.010 -1.917 0.410
H -0.509 -0.553 -0.683
H 1.306 -0.102 1.797
H -0.079 1.703 2.391
H -2.343 1.870 1.259
H -2.396 2.450 -1.030

## N/C=C/C=C\C=C\Cl

| conformer | shape | energy above the lowest (eV) |
| --- | --- | --- |
| 1 | H9-N1-C2-C3 18°; C2-C3-C4-C5 180°; C4-C5-C6-C7 -179° | 0.000 |
| 2 | H9-N1-C2-C3 -153°; C2-C3-C4-C5 178°; C4-C5-C6-C7 -40° | 0.131 |
| 3 | H9-N1-C2-C3 -157°; C2-C3-C4-C5 -39°; C4-C5-C6-C7 171° | 0.148 |

16
N/C=C/C=C\C=C\Cl conformer 1, 0.000 eV
N -2.496 -2.367 -0.228
C -1.665 -1.461 -0.861
C -0.742 -0.688 -0.259
C 0.137 0.166 -1.021
C 1.093 0.990 -0.537
C 1.419 1.161 0.862
C 2.367 2.010 1.274
Cl 2.765 2.220 2.939
H -2.600 -2.244 0.765
H -3.369 -2.552 -0.688
H -1.758 -1.447 -1.940
H -0.660 -0.713 0.821
H 0.004 0.137 -2.097
H 1.668 1.577 -1.243
H 0.885 0.586 1.607
H 2.952 2.624 0.606

16
N/C=C/C=C\C=C\Cl conformer 2, 0.131 eV
N -2.972 0.545 0.812
C -2.112 0.088 -0.171
C -0.784 -0.080 -0.029
C 0.045 -0.508 -1.131
C 1.385 -0.670 -1.139
C 2.317 -0.371 -0.052
C 2.230 0.696 0.744
Cl 3.363 0.994 2.014
H -3.926 0.238 0.735
H -2.623 0.491 1.753
H -2.578 -0.072 -1.135
H -0.329 0.085 0.939
H -0.483 -0.764 -2.043
H 1.832 -1.091 -2.030
H 3.158 -1.042 0.084
H 1.476 1.461 0.649

16
N/C=C/C=C\C=C\Cl conformer 3, 0.148 eV
N -2.029 -1.665 1.399
C -1.149 -1.074 0.508
C -1.496 -0.252 -0.498
C -0.562 0.286 -1.478
C 0.700 0.716 -1.261
C 1.334 0.840 0.035
C 2.639 1.099 0.171
Cl 3.386 1.302 1.713
H -1.631 -1.949 2.277
H -2.917 -1.207 1.506
H -0.121 -1.396 0.617
H -2.547 -0.024 -0.641
H -0.932 0.351 -2.495
H 1.283 1.030 -2.118
H 0.720 0.748 0.922
H 3.322 1.196 -0.659

## N/C=C/C=C/C=C/F

| conformer | shape | energy above the lowest (eV) |
| --- | --- | --- |
| 1 | H9-N1-C2-C3 -19°; C2-C3-C4-C5 -180°; C4-C5-C6-C7 -180° | 0.000 |
| 2 | H9-N1-C2-C3 18°; C2-C3-C4-C5 178°; C4-C5-C6-C7 -37° | 0.126 |
| 3 | H9-N1-C2-C3 -157°; C2-C3-C4-C5 -30°; C4-C5-C6-C7 179° | 0.148 |
| 4 | H9-N1-C2-C3 -157°; C2-C3-C4-C5 -33°; C4-C5-C6-C7 -37° | 0.254 |

16
N/C=C/C=C/C=C/F conformer 1, 0.000 eV
N -1.225 3.122 -1.616
C -1.204 1.794 -1.216
C -0.251 1.218 -0.463
C -0.249 -0.192 -0.161
C 0.683 -0.812 0.590
C 0.654 -2.228 0.883
C 1.581 -2.828 1.628
F 1.525 -4.146 1.883
H -0.640 3.739 -1.076
H -2.140 3.508 -1.767
H -2.010 1.193 -1.620
H 0.556 1.824 -0.065
H -1.062 -0.784 -0.571
H 1.501 -0.231 1.003
H -0.153 -2.828 0.482
H 2.434 -2.350 2.086

16
N/C=C/C=C/C=C/F conformer 2, 0.126 eV
N 2.251 -1.279 -2.480
C 1.685 -0.858 -1.286
C 0.536 -0.170 -1.163
C -0.036 0.152 0.123
C -1.164 0.866 0.298
C -1.767 1.154 1.597
C -1.778 0.281 2.599
F -2.301 0.598 3.797
H 1.916 -0.807 -3.303
H 3.253 -1.361 -2.472
H 2.213 -1.187 -0.400
H 0.007 0.156 -2.052
H 0.502 -0.197 0.999
H -1.667 1.270 -0.573
H -2.250 2.111 1.752
H -1.399 -0.729 2.565

16
N/C=C/C=C/C=C/F conformer 3, 0.148 eV
N -1.546 1.057 2.915
C -1.037 0.634 1.696
C -0.237 1.356 0.894
C 0.243 0.896 -0.401
C 0.464 -0.386 -0.750
C 0.884 -0.785 -2.077
C 1.109 -2.057 -2.402
F 1.499 -2.405 -3.639
H -1.808 0.322 3.548
H -1.024 1.785 3.373
H -1.402 -0.332 1.371
H 0.047 2.356 1.203
H 0.443 1.663 -1.142
H 0.338 -1.171 -0.012
H 1.018 -0.025 -2.835
H 1.009 -2.906 -1.742

16
N/C=C/C=C/C=C/F conformer 4, 0.254 eV
N 2.129 1.325 -2.340
C 1.207 0.900 -1.396
C 1.203 -0.300 -0.793
C 0.186 -0.708 0.166
C -0.444 0.112 1.027
C -1.551 -0.297 1.886
C -2.490 -1.148 1.482
F -3.470 -1.553 2.308
H 2.225 2.321 -2.430
H 3.017 0.854 -2.324
H 0.398 1.597 -1.215
H 1.971 -1.021 -1.051
H -0.066 -1.764 0.193
H -0.112 1.141 1.111
H -1.629 0.116 2.884
H -2.572 -1.575 0.494

## N/C=C/C=C/C=C\F

| conformer | shape | energy above the lowest (eV) |
| --- | --- | --- |
| 1 | H9-N1-C2-C3 151°; C2-C3-C4-C5 180°; C4-C5-C6-C7 180° | 0.000 |
| 2 | H9-N1-C2-C3 -18°; C2-C3-C4-C5 180°; C4-C5-C6-C7 -1° | 0.104 |
| 3 | H9-N1-C2-C3 15°; C2-C3-C4-C5 -28°; C4-C5-C6-C7 -179° | 0.131 |
| 4 | H9-N1-C2-C3 14°; C2-C3-C4-C5 -31°; C4-C5-C6-C7 -4° | 0.249 |

16
N/C=C/C=C/C=C\F conformer 1, 0.000 eV
N -0.484 -3.268 -1.690
C -0.124 -2.368 -0.700
C -0.223 -1.029 -0.785
C 0.083 -0.158 0.322
C -0.002 1.187 0.282
C 0.318 2.029 1.413
C 0.251 3.360 1.418
F -0.134 4.048 0.327
H 0.027 -4.133 -1.689
H -0.569 -2.878 -2.614
H 0.201 -2.827 0.226
H -0.551 -0.573 -1.713
H 0.405 -0.633 1.245
H -0.323 1.676 -0.629
H 0.639 1.564 2.336
H 0.486 4.002 2.251

16
N/C=C/C=C/C=C\F conformer 2, 0.104 eV
N 1.213 0.216 3.372
C 0.780 0.518 2.090
C 0.324 -0.371 1.190
C -0.021 0.002 -0.158
C -0.480 -0.877 -1.076
C -0.851 -0.595 -2.452
C -0.837 0.566 -3.108
F -0.446 1.718 -2.533
H 0.911 -0.676 3.727
H 1.102 0.952 4.048
H 0.892 1.559 1.812
H 0.217 -1.414 1.475
H 0.102 1.044 -0.427
H -0.587 -1.912 -0.772
H -1.191 -1.430 -3.049
H -1.128 0.700 -4.138

16
N/C=C/C=C/C=C\F conformer 3, 0.131 eV
N -2.918 1.011 1.459
C -1.705 0.497 1.029
C -1.547 -0.487 0.127
C -0.253 -0.893 -0.399
C 0.832 -0.102 -0.515
C 2.110 -0.590 -0.983
C 3.211 0.151 -1.103
F 3.218 1.457 -0.778
H -3.725 0.453 1.233
H -2.933 1.333 2.411
H -0.837 0.992 1.447
H -2.421 -1.023 -0.224
H -0.167 -1.925 -0.724
H 0.763 0.950 -0.265
H 2.201 -1.631 -1.261
H 4.171 -0.194 -1.453

16
N/C=C/C=C/C=C\F conformer 4, 0.249 eV
N 0.661 2.817 1.894
C 0.218 1.682 1.231
C 0.536 1.340 -0.029
C 0.168 0.073 -0.641
C 0.024 -1.087 0.032
C -0.406 -2.365 -0.513
C -0.819 -2.660 -1.746
F -0.901 -1.742 -2.724
H 1.080 3.517 1.304
H 0.005 3.216 2.544
H -0.395 1.023 1.833
H 1.077 2.052 -0.643
H 0.008 0.083 -1.711
H 0.267 -1.096 1.088
H -0.400 -3.213 0.159
H -1.123 -3.640 -2.077

## N/C=C/C=C\C=C\F

| conformer | shape | energy above the lowest (eV) |
| --- | --- | --- |
| 1 | H9-N1-C2-C3 -19°; C2-C3-C4-C5 -180°; C4-C5-C6-C7 179° | 0.000 |
| 2 | H9-N1-C2-C3 -152°; C2-C3-C4-C5 177°; C4-C5-C6-C7 -42° | 0.124 |
| 3 | H9-N1-C2-C3 -22°; C2-C3-C4-C5 -40°; C4-C5-C6-C7 172° | 0.148 |
| 4 | H9-N1-C2-C3 18°; C2-C3-C4-C5 -39°; C4-C5-C6-C7 -46° | 0.342 |

16
N/C=C/C=C\C=C\F conformer 1, 0.000 eV
N 2.134 1.850 -1.962
C 1.596 1.591 -0.713
C 0.675 0.650 -0.435
C 0.110 0.511 0.887
C -0.810 -0.394 1.282
C -1.416 -1.400 0.435
C -2.312 -2.267 0.903
F -2.870 -3.196 0.109
H 2.029 1.115 -2.641
H 3.060 2.242 -1.962
H 1.929 2.266 0.066
H 0.350 -0.016 -1.225
H 0.475 1.208 1.632
H -1.130 -0.377 2.316
H -1.149 -1.465 -0.611
H -2.672 -2.319 1.920

16
N/C=C/C=C\C=C\F conformer 2, 0.124 eV
N -1.125 -1.730 2.344
C -0.030 -1.421 1.554
C 0.026 -0.428 0.648
C 1.195 -0.215 -0.174
C 1.355 0.702 -1.150
C 0.350 1.641 -1.651
C -0.919 1.320 -1.881
F -1.794 2.230 -2.345
H -0.913 -2.163 3.226
H -1.811 -0.999 2.432
H 0.805 -2.103 1.661
H -0.817 0.244 0.544
H 2.047 -0.848 0.048
H 2.332 0.777 -1.610
H 0.663 2.649 -1.897
H -1.364 0.345 -1.750

16
N/C=C/C=C\C=C\F conformer 3, 0.148 eV
N 1.821 -0.335 2.350
C 1.089 -0.444 1.176
C -0.002 -1.209 1.011
C -0.697 -1.391 -0.259
C -0.954 -0.455 -1.195
C -0.680 0.964 -1.072
C -0.819 1.801 -2.097
F -0.603 3.120 -1.956
H 1.327 -0.590 3.188
H 2.330 0.524 2.457
H 1.521 0.079 0.332
H -0.359 -1.791 1.854
H -1.053 -2.394 -0.462
H -1.439 -0.774 -2.110
H -0.380 1.364 -0.113
H -1.103 1.532 -3.104

16
N/C=C/C=C\C=C\F conformer 4, 0.342 eV
N 1.011 -1.658 1.888
C 0.712 -0.521 1.150
C 1.343 -0.131 0.033
C 0.961 1.031 -0.770
C -0.264 1.493 -1.078
C -1.574 0.897 -0.784
C -1.858 -0.386 -0.968
F -3.087 -0.869 -0.715
H 1.917 -2.058 1.708
H 0.816 -1.591 2.872
H -0.149 0.027 1.508
H 2.232 -0.670 -0.279
H 1.793 1.605 -1.164
H -0.306 2.428 -1.626
H -2.377 1.551 -0.466
H -1.171 -1.147 -1.307

## N/C=C/C=C/C=C/N

| conformer | shape | energy above the lowest (eV) |
| --- | --- | --- |
| 1 | H9-N1-C2-C3 150°; C2-C3-C4-C5 -180°; C4-C5-C6-C7 180°; C6-C7-N8-H17 -20° | 0.000 |
| 2 | H9-N1-C2-C3 19°; C2-C3-C4-C5 179°; C4-C5-C6-C7 -32°; C6-C7-N8-H17 144° | 0.125 |
| 3 | H9-N1-C2-C3 -23°; C2-C3-C4-C5 -31°; C4-C5-C6-C7 179°; C6-C7-N8-H17 19° | 0.146 |
| 4 | H9-N1-C2-C3 14°; C2-C3-C4-C5 -32°; C4-C5-C6-C7 -32°; C6-C7-N8-H17 14° | 0.229 |
| 5 | H9-N1-C2-C3 144°; C2-C3-C4-C5 -32°; C4-C5-C6-C7 32°; C6-C7-N8-H17 -144° | 0.278 |

18
N/C=C/C=C/C=C/N conformer 1, 0.000 eV
N -1.097 1.697 3.814
C -0.846 0.720 2.853
C -0.516 0.952 1.572
C -0.168 -0.100 0.645
C 0.171 0.101 -0.644
C 0.518 -0.952 -1.570
C 0.844 -0.720 -2.853
N 1.094 -1.697 -3.815
H -1.755 1.424 4.524
H -1.320 2.603 3.437
H -0.863 -0.295 3.233
H -0.495 1.973 1.205
H -0.186 -1.117 1.027
H 0.190 1.117 -1.026
H 0.498 -1.974 -1.203
H 0.860 0.294 -3.232
H 1.321 -2.603 -3.439
H 1.750 -1.422 -4.526

18
N/C=C/C=C/C=C/N conformer 2, 0.125 eV
N 0.410 3.858 -1.411
C 0.059 2.720 -0.689
C 0.180 1.452 -1.119
C -0.111 0.311 -0.282
C -0.021 -0.972 -0.685
C -0.246 -2.137 0.162
C 0.025 -2.169 1.476
N -0.315 -3.201 2.349
H 0.495 3.710 -2.403
H -0.149 4.669 -1.207
H -0.272 2.917 0.323
H 0.519 1.264 -2.133
H -0.435 0.519 0.733
H 0.237 -1.165 -1.721
H -0.648 -3.028 -0.309
H 0.496 -1.318 1.954
H 0.364 -3.374 3.071
H -0.587 -4.056 1.891

18
N/C=C/C=C/C=C/N conformer 3, 0.146 eV
N -3.141 -1.694 -1.862
C -2.068 -1.199 -1.123
C -0.787 -1.577 -1.264
C 0.310 -1.073 -0.447
C 0.378 0.154 0.103
C 1.451 0.606 0.960
C 1.495 1.843 1.484
N 2.448 2.306 2.387
H -2.890 -2.083 -2.755
H -3.918 -1.061 -1.943
H -2.348 -0.514 -0.333
H -0.549 -2.328 -2.010
H 1.139 -1.754 -0.277
H -0.412 0.869 -0.108
H 2.246 -0.098 1.190
H 0.704 2.549 1.267
H 3.297 1.764 2.412
H 2.644 3.290 2.319

18
N/C=C/C=C/C=C/N conformer 4, 0.229 eV
N 3.110 -0.752 2.356
C 2.084 -0.399 1.484
C 1.172 -1.240 0.969
C 0.019 -0.801 0.197
C -0.636 0.364 0.380
C -1.688 0.875 -0.487
C -1.735 0.647 -1.810
N -2.795 0.974 -2.651
H 3.278 -1.744 2.420
H 3.966 -0.241 2.224
H 2.022 0.661 1.272
H 1.298 -2.306 1.128
H -0.340 -1.474 -0.575
H -0.373 0.970 1.241
H -2.469 1.475 -0.032
H -0.925 0.117 -2.296
H -3.464 1.609 -2.247
H -2.521 1.266 -3.574